Computed enthalpies of isomers of C8H11NO3 (isolated molecules, 298.15 K, machine-learned potential, ±0.01 eV)

isomer: ΔH relative to the lowest isomer listed (eV)
N#C[C@H]1C[C@H](C(=O)O)CC[C@H]1O: 0.000
N#C[C@H]1C[C@@H](C(=O)O)CC[C@@H]1O: 0.019
N#C[C@H]1C[C@@H](C(=O)O)CC[C@H]1O: 0.033
N#C[C@H]1C[C@H](C(=O)O)CC[C@@H]1O: 0.037